**Geometry of C#CCC(O)(O)COC(F)(F)F, C6H7F3O3 (computed, gas phase, Å, at the energy minimum)**

Rotational constants (GHz): 2.633, 0.402, 0.400

19
C#CCC(O)(O)COC(F)(F)F C6H7F3O3
C 2.547 -2.981 0.382
C 1.476 -2.432 0.412
C 0.203 -1.719 0.396
C 0.413 -0.231 0.102
O 1.190 -0.032 -1.042
O 1.016 0.316 1.239
C -0.928 0.428 -0.175
O -0.689 1.839 -0.185
C -1.757 2.597 -0.462
F -2.758 2.405 0.406
F -1.392 3.863 -0.405
F -2.255 2.354 -1.678
H 3.483 -3.483 0.381
H -0.298 -1.821 1.358
H -0.440 -2.144 -0.377
H 2.015 -0.513 -0.910
H 1.113 1.261 1.080
H -1.631 0.185 0.621
H -1.309 0.108 -1.142